Deprotonation enthalpies, computed (gas phase, 298.15 K, machine-learned potential, ±0.5 kcal/mol)

NCOC(=O)NCC=O:

ion formed: atom; deprotonation enthalpy (kcal/mol)
NCOC(=O)N[CH-]C=O: C; 349.5
NCOC(=O)[N-]CC=O: N; 351.4

NCOC(=O)NCCO:

NCOC(=O)[N-]CCO: N; 351.4
NCOC(=O)NCC[O-]: O; 363.9